Bond dissociation enthalpies, calculated (isolated molecules, 298.15 K, machine-learned potential, ±0.5 kcal/mol)

**CSCC=CC#N**

bond,radicals formed,bond dissociation enthalpy (kcal/mol)
C-S,[CH3] (methyl radical) + N#CC=CC[S],75.8
C-S,C[S] + [CH2]C=CC#N,57.4
C-C,[CH2]SC + [CH]=CC#N,98.2
C-C,[CH]=CCSC + [C]#N,133.6
C-H,[CH2]SCC=CC#N + [H] (hydrogen atom),94.9
C-H,CS[CH]C=CC#N + [H] (hydrogen atom),79.2
C-H,CSC[C]=CC#N + [H] (hydrogen atom),111.3
C-H,CSCC=[C]C#N + [H] (hydrogen atom),107.6

**CS(=O)(=O)C1CCC(F)C1=O**

bond,radicals formed,bond dissociation enthalpy (kcal/mol)
C-S,[CH3] (methyl radical) + O=C1C(F)CCC1[S](=O)=O,74.1
C-S,C[S](=O)=O + O=C1[CH]CCC1F,62.2
C-F,CS(=O)(=O)C1CC[CH]C1=O + [F] (fluorine atom),99.4
C-H,[CH2]S(=O)(=O)C1CCC(F)C1=O + [H] (hydrogen atom),104.8
C-H,CS(=O)(=O)[C]1CCC(F)C1=O + [H] (hydrogen atom),93.6
C-H,CS(=O)(=O)C1[CH]CC(F)C1=O + [H] (hydrogen atom),98.5
C-H,CS(=O)(=O)C1C[CH]C(F)C1=O + [H] (hydrogen atom),99.4
C-H,CS(=O)(=O)C1CC[C](F)C1=O + [H] (hydrogen atom),86.5

**Cc1ccc(N(C)C)[nH]1**

bond,radicals formed,bond dissociation enthalpy (kcal/mol)
C-C,[CH3] (methyl radical) + CN(C)c1cc[c][nH]1,110.2
C-N,Cc1cc[c][nH]1 + C[N]C,100.7
C-N,C[N]c1ccc(C)[nH]1 + [CH3] (methyl radical),58.7
C-H,[CH2]c1ccc(N(C)C)[nH]1 + [H] (hydrogen atom),85.3
C-H,Cc1[c]cc(N(C)C)[nH]1 + [H] (hydrogen atom),118.8
C-H,Cc1c[c]c(N(C)C)[nH]1 + [H] (hydrogen atom),119.4
C-H,[CH2]N(C)c1ccc(C)[nH]1 + [H] (hydrogen atom),91.0
N-H,CC1=CC=C(N(C)C)[N]1 + [H] (hydrogen atom),74.5